## Geometry (computed, gas phase, Å, at the energy minimum)

45
C16H25N3O
C 0.3134 -2.8197 -1.7387
C 1.2716 2.7919 1.3683
C -0.6465 -2.4960 -0.7596
H 0.8915 3.7494 3.2208
C -0.3900 -5.1423 -1.6311
H 2.2980 3.1153 1.5544
H -1.9934 -5.5742 -0.2687
H 1.0252 -1.0660 0.5275
H -2.9263 2.2419 0.6215
H -1.2443 0.8608 2.7549
C -1.0163 1.5604 -0.0217
C -1.4787 -3.4953 -0.2549
C 0.4233 -4.1447 -2.1566
C 0.1167 -0.5500 0.2065
H 1.1601 -4.3965 -2.9095
H 1.2633 1.1929 -2.1620
H 1.9101 0.7715 1.4710
O 1.5889 1.9503 -1.6458
H 0.7776 2.0098 3.3126
C -2.1985 1.4888 0.9348
C -1.8152 1.7188 2.3918
C 2.2764 1.4440 -0.5253
C 1.2178 -1.7594 -2.3288
C -1.3456 -4.8115 -0.6773
H -0.6806 2.5834 -0.1489
H -1.3152 3.3817 3.6407
C 1.4020 1.4103 0.7396
N 0.5387 -0.5638 -2.8663
H -2.6775 0.5148 0.8346
H 2.6462 0.4352 -0.7288
H 0.3069 -0.7191 -3.8382
H -2.2289 -3.2186 0.4729
C -1.0183 3.0013 2.6618
N 0.1142 0.7757 0.4555
H 1.8080 -2.2058 -3.1279
H -0.3426 -0.4465 -2.3769
H -2.7350 1.7417 2.9783
H -1.3143 1.1926 -1.0041
H -0.2860 -6.1625 -1.9716
H 0.8694 3.5053 0.6467
N -0.8556 -1.1584 -0.3737
H 3.1461 2.0779 -0.3380
C 0.5098 2.8724 2.6939
H 1.9375 -1.4342 -1.5771
H -1.3040 3.7763 1.9432

Structure: NCc1ccccc1/N=C/N1CCCCCC[C@@H]1CO

27
C11H5N7O4
C -1.8634 1.9054 -2.1985
C -1.3937 -2.3802 4.4030
C 1.3246 0.3378 -2.1025
O -0.3855 -2.3068 2.5334
O -2.4961 1.2093 -0.2638
N -2.7778 2.1042 -1.2874
C -1.3633 -1.4161 2.5917
C -0.9616 0.8842 -1.8090
C -1.4178 0.4762 -0.5938
N 0.6643 2.7650 0.4499
C 1.8792 1.0451 -1.0537
C 1.1858 1.9911 -0.2366
H 1.7842 -1.0867 -3.6421
N -0.4120 -2.9674 3.7854
N 3.9979 -0.0277 -1.4948
N 3.4515 -0.6928 -2.5210
H 3.7302 1.3158 0.0154
H -1.8671 2.4892 -3.1029
H -2.3822 0.0507 1.6631
N -2.0344 -1.3920 3.7012
C -0.9052 -0.5310 0.3505
O 0.0589 -1.2063 0.0750
O 0.0550 0.4180 -2.5809
N -1.6207 -0.5958 1.5230
C 3.2416 0.7997 -0.7994
C 2.1749 -0.5207 -2.8082
H -1.6672 -2.6683 5.4030

Structure: N#Cc1cnncc1Oc1cnoc1C(=O)Nc1ncno1